Reaction enthalpies from bond strengths (computed, isolated molecules, 298.15 K, bond dissociation enthalpies in kJ/mol, from a machine-learned potential, ±2 kJ/mol)

N#Cc1[nH]nc2nccnc12 + O → N#CO + c1cnc2n[nH]cc2n1
Broken: C-C in N#Cc1[nH]nc2nccnc12 572.7, O-H in O 496.4
Formed: C-O in N#CO 491.9, C-H in c1cnc2n[nH]cc2n1 501.3
ΔH = 1069.1 - 993.2 = 75.9 kJ/mol